**Enthalpies of homolysis (calculated, gas phase, 298.15 K, machine-learned potential, ±0.5 kcal/mol)**

C=CC(OC#N)C1CC1

bond	radicals formed	enthalpy of homolysis (kcal/mol)
C-C	[CH]=C + N#CO[CH]C1CC1	100.7
C-O	C=C[CH]C1CC1 + N#C[O]	52.8
C-O	C=CC([O])C1CC1 + [C]#N	111.3
C-C	C=C[CH]OC#N + [CH]1CC1	87.4
C-H	[CH]=CC(OC#N)C1CC1 + [H]	111.8
C-H	C=[C]C(OC#N)C1CC1 + [H]	110.0
C-H	C=C[C](OC#N)C1CC1 + [H]	84.3
C-H	C=CC(OC#N)[C]1CC1 + [H]	108.3
C-H	C=CC(OC#N)C1[CH]C1 + [H]	109.6

C=CC(OC#N)N(C)C

bond	radicals formed	enthalpy of homolysis (kcal/mol)
C-C	[CH]=C + CN(C)[CH]OC#N	101.0
C-O	C=C[CH]N(C)C + N#C[O]	52.5
C-O	C=CC([O])N(C)C + [C]#N	111.5
C-N	C=C[CH]OC#N + C[N]C	72.7
C-N	C=CC([N]C)OC#N + [CH3]	83.4
C-H	[CH]=CC(OC#N)N(C)C + [H]	112.1
C-H	C=[C]C(OC#N)N(C)C + [H]	109.2
C-H	C=C[C](OC#N)N(C)C + [H]	87.1
C-H	[CH2]N(C)C(C=C)OC#N + [H]	95.0

C=CC(OC#N)OC(C)=O

bond	radicals formed	enthalpy of homolysis (kcal/mol)
C-C	[CH]=C + CC(=O)O[CH]OC#N	104.8
C-O	C=C[CH]OC(C)=O + N#C[O]	53.0
C-O	C=CC([O])OC(C)=O + [C]#N	107.1
C-O	C=C[CH]OC#N + CC([O])=O	77.6
C-O	C=CC([O])OC#N + C[C]=O	98.0
C-C	C=CC(O[C]=O)OC#N + [CH3]	97.2
C-H	[CH]=CC(OC#N)OC(C)=O + [H]	112.0
C-H	C=[C]C(OC#N)OC(C)=O + [H]	111.7
C-H	C=C[C](OC#N)OC(C)=O + [H]	89.9
C-H	[CH2]C(=O)OC(C=C)OC#N + [H]	98.6

C=CC(OC#N)OC(F)(F)F

bond	radicals formed	enthalpy of homolysis (kcal/mol)
C-C	[CH]=C + N#CO[CH]OC(F)(F)F	105.7
C-O	C=C[CH]OC(F)(F)F + N#C[O]	51.6
C-O	C=CC([O])OC(F)(F)F + [C]#N	105.5
C-O	C=C[CH]OC#N + [O]C(F)(F)F	85.2
C-O	C=CC([O])OC#N + F[C](F)F	100.7
C-F	C=CC(OC#N)O[C](F)F + [F]	127.6
C-H	[CH]=CC(OC#N)OC(F)(F)F + [H]	112.2
C-H	C=[C]C(OC#N)OC(F)(F)F + [H]	112.4
C-H	C=C[C](OC#N)OC(F)(F)F + [H]	90.8

C=CC(OC#N)P(C)C

bond	radicals formed	enthalpy of homolysis (kcal/mol)
C-C	[CH]=C + CP(C)[CH]OC#N	98.6
C-O	C=C[CH]P(C)C + N#C[O]	49.5
C-O	C=CC([O])P(C)C + [C]#N	98.8
C-P	C=C[CH]OC#N + C[P]C	58.4
C-P	C=CC(OC#N)[P]C + [CH3]	75.8
C-H	[CH]=CC(OC#N)P(C)C + [H]	112.3
C-H	C=[C]C(OC#N)P(C)C + [H]	108.9
C-H	C=C[C](OC#N)P(C)C + [H]	84.4
C-H	[CH2]P(C)C(C=C)OC#N + [H]	98.0

C=CC(OC#N)SC

bond	radicals formed	enthalpy of homolysis (kcal/mol)
C-C	[CH]=C + CS[CH]OC#N	97.8
C-O	C=C[CH]SC + N#C[O]	48.2
C-O	C=CC([O])SC + [C]#N	104.4
C-S	C=C[CH]OC#N + C[S]	59.7
C-S	C=CC([S])OC#N + [CH3]	75.6
C-H	[CH]=CC(OC#N)SC + [H]	112.2
C-H	C=[C]C(OC#N)SC + [H]	110.0
C-H	C=C[C](OC#N)SC + [H]	83.7
C-H	[CH2]SC(C=C)OC#N + [H]	96.0